# Geometry and vibrations (computed, isolated molecules, Å, at the energy minimum)

## O=C1CCCN1F, C4H6FNO

Harmonic vibrations (cm^-1): 130, 208, 252, 319, 470, 556, 603, 646, 751, 840, 910, 941, 1027, 1044, 1095, 1182, 1198, 1222, 1250, 1273, 1315, 1352, 1387, 1470, 1505, 1541, 1833, 3034, 3075, 3088, 3135, 3139, 3150
Zero-point energy: 64.2 kcal/mol
Entropy at 298.15 K (vibrations below 60 cm^-1 counted as 60): 327.5 J/(mol K)
Rotational constants (GHz): 3.885, 3.046, 1.797

13
O=C1CCCN1F C4H6FNO
C -0.6705 -1.1803 0.0655
H 0.5550 0.9783 -1.5334
H -1.8576 0.5422 0.2649
N 0.7132 -1.0425 0.2286
C 1.0733 0.3463 0.4559
C -1.1436 0.1590 -0.4642
H 0.8665 0.6348 1.4900
H 2.1238 0.5062 0.2342
C 0.1231 1.0211 -0.5363
H -1.6634 0.0424 -1.4106
O -1.3087 -2.1664 0.3104
F 1.2415 -1.9028 1.1758
H -0.0526 2.0617 -0.2808

## O=C[C@@H]1CC(=O)N(Cl)C1, C5H6ClNO2

Harmonic vibrations (cm^-1): 55, 90, 117, 161, 230, 296, 341, 405, 556, 580, 641, 658, 763, 842, 901, 957, 983, 1005, 1081, 1099, 1181, 1196, 1225, 1258, 1282, 1313, 1357, 1401, 1418, 1477, 1529, 1788, 1805, 2926, 3042, 3067, 3075, 3122, 3132
Zero-point energy: 69.1 kcal/mol
Entropy at 298.15 K (vibrations below 60 cm^-1 counted as 60): 387.9 J/(mol K)
Rotational constants (GHz): 2.189, 1.070, 0.833

15
O=C[C@@H]1CC(=O)N(Cl)C1 C5H6ClNO2
H 1.5501 -0.6614 -1.1868
Cl 2.3338 2.0745 -0.3269
C -0.2324 -0.8746 0.0504
O -0.2490 2.5746 1.0824
N 1.0093 1.0585 -0.1160
C -0.0435 1.4599 0.6759
C -1.0039 -1.0443 -1.2427
C 1.1926 -0.3817 -0.1993
C -0.8740 0.2114 0.9248
H -0.8090 -0.0209 1.9868
H -1.9198 0.4054 0.6903
H 1.8909 -0.7310 0.5641
H -0.2423 -1.8450 0.5496
O -0.5088 -1.0524 -2.3394
H -2.0942 -1.1731 -1.1132

## O=C[C@@H]1CC(=O)N(S)C1, C5H7NO2S

Harmonic vibrations (cm^-1): 53, 83, 119, 160, 214, 261, 301, 339, 412, 559, 578, 644, 662, 769, 844, 903, 954, 976, 1007, 1023, 1080, 1096, 1189, 1198, 1228, 1259, 1274, 1315, 1362, 1401, 1418, 1476, 1524, 1785, 1798, 2634, 2925, 3038, 3067, 3075, 3122, 3130
Zero-point energy: 74.7 kcal/mol
Entropy at 298.15 K (vibrations below 60 cm^-1 counted as 60): 395.7 J/(mol K)
Rotational constants (GHz): 2.120, 1.103, 0.864

16
O=C[C@@H]1CC(=O)N(S)C1 C5H7NO2S
O 1.5109 1.1852 1.8504
O -2.6786 -0.2903 -0.0700
C -0.1289 0.2401 -1.1346
H 0.2439 -1.2323 1.8356
C -1.7938 -1.0348 0.2651
H 0.6020 0.0442 -1.9221
H 1.8233 2.8114 -0.9931
N 0.3970 1.2007 -0.1705
H 1.5556 -1.3866 0.6733
H -0.2308 -1.9233 -0.8337
C 0.6192 -0.8697 0.8800
C 0.9149 0.6187 0.9690
H -1.0470 0.6158 -1.5782
C -0.3799 -0.9976 -0.2755
S 0.5660 2.8385 -0.5178
H -1.9737 -1.8202 1.0221

## O=C[C@@H]1CC(=O)N(c2ccccc2)C1, C11H11NO2

Harmonic vibrations (cm^-1): 33, 56, 65, 116, 139, 179, 282, 304, 339, 345, 373, 414, 510, 543, 579, 624, 639, 672, 689, 703, 767, 778, 844, 856, 906, 918, 954, 968, 985, 1005, 1015, 1016, 1054, 1081, 1098, 1109, 1152, 1176, 1195, 1211, 1232, 1262, 1274, 1313, 1326, 1343, 1367, 1373, 1414, 1435, 1479, 1495, 1527, 1539, 1633, 1652, 1770, 1786, 2926, 3032, 3063, 3072, 3111, 3118, 3185, 3193, 3208, 3218, 3257
Zero-point energy: 126.2 kcal/mol
Entropy at 298.15 K (vibrations below 60 cm^-1 counted as 60): 451.4 J/(mol K)
Rotational constants (GHz): 1.358, 0.460, 0.391

25
O=C[C@@H]1CC(=O)N(c2ccccc2)C1 C11H11NO2
C -1.0703 -2.6426 -2.5478
H -0.8735 2.7450 1.8210
H 0.2808 -1.5740 -3.8287
C -0.8813 0.6595 1.4084
O -1.8648 0.0947 1.8360
C -0.1870 -1.6172 -2.8554
H -0.1939 1.7675 3.1171
C -1.3751 -1.7006 -0.3385
H 1.8217 0.7447 -0.2809
C 0.1055 -0.6333 -1.9184
H -1.8379 -1.7300 0.6324
C -0.4872 -0.6663 -0.6533
C 0.9218 1.2795 0.0173
H 2.2506 1.6935 3.2347
H -2.3436 -3.4684 -1.0313
C 2.1832 1.3157 2.1980
H 0.7935 0.1549 -2.1827
N -0.1610 0.3390 0.2808
C -1.6567 -2.6743 -1.2875
H 0.6419 1.9840 -0.7695
O 2.9137 0.4382 1.8152
H -1.2966 -3.4067 -3.2770
C -0.2399 1.8846 2.0356
H 1.4338 3.0254 1.2224
C 1.1223 1.9874 1.3522